Bond strengths, calculated (gas phase, 298.15 K, ±1.9 kJ/mol)

CC(=O)OC(CCCO)P(C)C

bond: radicals formed | bond dissociation enthalpy (kJ/mol)
O-H: CC(=O)OC(CCC[O])P(C)C + hydrogen atom ([H]) | 435
C-H: CC(=O)OC(C[CH]CO)P(C)C + hydrogen atom ([H]) | 414
C-H: [CH2]C(=O)OC(CCCO)P(C)C + hydrogen atom ([H]) | 412
C-H: [CH2]P(C)C(CCCO)OC(C)=O + hydrogen atom ([H]) | 408
C-H: CC(=O)OC([CH]CCO)P(C)C + hydrogen atom ([H]) | 402
C-H: CC(=O)O[C](CCCO)P(C)C + hydrogen atom ([H]) | 396
C-H: CC(=O)OC(CC[CH]O)P(C)C + hydrogen atom ([H]) | 394
C-O: [CH2]CCC(OC(C)=O)P(C)C + hydroxyl radical ([OH]) | 393
C-C: methyl radical ([CH3]) + CP(C)C(CCCO)O[C]=O | 390
C-C: [CH2]C(OC(C)=O)P(C)C + [CH2]CO | 373
C-O: acetyl radical (C[C]=O) + CP(C)C([O])CCCO | 372
C-C: [CH2]CC(OC(C)=O)P(C)C + [CH2]O | 363
C-C: CC(=O)O[CH]P(C)C + [CH2]CCO | 358
C-O: CC([O])=O + CP(C)[CH]CCCO | 353
C-P: C[P]C(CCCO)OC(C)=O + methyl radical ([CH3]) | 309
C-P: CC(=O)O[CH]CCCO + C[P]C | 289

CC(=O)NC(C)CS

N-H: CC(=O)[N]C(C)CS + hydrogen atom ([H]) | 450
C-H: [CH2]C(CS)NC(C)=O + hydrogen atom ([H]) | 427
C-H: [CH2]C(=O)NC(C)CS + hydrogen atom ([H]) | 412
C-N: acetyl radical (C[C]=O) + CC([NH])CS | 405
C-N: CC([NH])=O + C[CH]CS | 399
C-H: CC(=O)NC(C)[CH]S + hydrogen atom ([H]) | 391
C-H: C[C](CS)NC(C)=O + hydrogen atom ([H]) | 387
C-C: methyl radical ([CH3]) + CC(CS)N[C]=O | 370
S-H: CC(=O)NC(C)C[S] + hydrogen atom ([H]) | 362
C-C: CC(=O)N[CH]CS + methyl radical ([CH3]) | 348
C-C: C[CH]NC(C)=O + [CH2]S | 328
C-S: [CH2]C(C)NC(C)=O + sulfanyl radical ([SH]) | 318

C=CCNCS

C-H: [CH]=CCNCS + hydrogen atom ([H]) | 465
C-H: C=[C]CNCS + hydrogen atom ([H]) | 457
N-H: C=CC[N]CS + hydrogen atom ([H]) | 404
C-C: vinyl radical ([CH]=C) + [CH2]NCS | 391
C-H: C=CCN[CH]S + hydrogen atom ([H]) | 378
S-H: C=CCNC[S] + hydrogen atom ([H]) | 365
C-N: C=CC[NH] + [CH2]S | 331
C-H: C=C[CH]NCS + hydrogen atom ([H]) | 329
C-S: [CH2]NCC=C + sulfanyl radical ([SH]) | 291
C-N: allyl radical ([CH2]C=C) + [NH]CS | 290